**Conformers (computed, isolated molecules, atoms numbered as in the SMILES, hydrogens last, ±0.4 kJ/mol)**

CC[C@H]1CC[C@H]2N[C@H]([N+](=O)[O-])OC[C@@H]2C1

conformer,shape,energy above the lowest (kJ/mol)
1,C1-C2-C3-C4 178°; N7-C8-N9-O10 42°,0.00
2,C1-C2-C3-C4 68°; N7-C8-N9-O10 42°,0.82
3,C1-C2-C3-C4 -53°; N7-C8-N9-O10 -139°,4.26
4,C1-C2-C3-C4 178°; N7-C8-N9-O10 -75°,8.58
5,C1-C2-C3-C4 69°; N7-C8-N9-O10 106°,9.36

CC[C@H]1CC[C@H]2N[C@@H]([N+](=O)[O-])OC[C@H]2C1

conformer,shape,energy above the lowest (kJ/mol)
1,C1-C2-C3-C4 -180°; N7-C8-N9-O10 -71°,0.00
2,C1-C2-C3-C4 179°; N7-C8-N9-O10 -139°,1.30
3,C1-C2-C3-C4 73°; N7-C8-N9-O10 -141°,1.84
4,C1-C2-C3-C4 -58°; N7-C8-N9-O10 -139°,4.93

CC[C@H]1CC[C@H]2N[C@@H]([N+](=O)[O-])OC[C@@H]2C1

conformer,shape,energy above the lowest (kJ/mol)
1,C1-C2-C3-C4 174°; N7-C8-N9-O10 -84°,0.00
2,C1-C2-C3-C4 176°; N7-C8-N9-O10 -60°; C2 on C3 axial; N7 on C6 equatorial; C13 on C14 equatorial; C5 on C6 equatorial; N9 on C8 equatorial; C15 on C14 equatorial,0.23
3,C1-C2-C3-C4 63°; N7-C8-N9-O10 -57°; C2 on C3 axial; N7 on C6 equatorial; C13 on C14 equatorial; C5 on C6 equatorial; N9 on C8 equatorial; C15 on C14 equatorial,0.34
4,C1-C2-C3-C4 178°; N7-C8-N9-O10 46°,7.79

CC[C@H]1CCC[C@H](Br)[C@@]1(CCC[C@@H]1C[C@H]1C(=O)O)NC

conformer,shape,energy above the lowest (kJ/mol)
1,C1-C2-C3-C4 82°; C7-C9-C10-C11 49°; C9-C10-C11-C12 170°; C10-C11-C12-C13 86°; C11-C12-C13-C14 51°; C2 on C3 equatorial; Br8 on C7 axial; C10 on C9 equatorial; N19 on C9 axial,0.00
2,C1-C2-C3-C4 58°; C7-C9-C10-C11 -36°; C9-C10-C11-C12 -176°; C10-C11-C12-C13 62°; C11-C12-C13-C14 137°; C2 on C3 axial; Br8 on C7 equatorial; C10 on C9 axial; N19 on C9 equatorial,4.55
3,C1-C2-C3-C4 61°; C7-C9-C10-C11 33°; C9-C10-C11-C12 176°; C10-C11-C12-C13 50°; C11-C12-C13-C14 125°; C2 on C3 equatorial; Br8 on C7 axial; C10 on C9 equatorial; N19 on C9 axial,5.51
4,C1-C2-C3-C4 122°; C7-C9-C10-C11 56°; C9-C10-C11-C12 101°; C10-C11-C12-C13 -176°; C11-C12-C13-C14 -84°; C2 on C3 equatorial; Br8 on C7 axial; C10 on C9 equatorial; N19 on C9 axial,14.60
5,C1-C2-C3-C4 90°; C7-C9-C10-C11 62°; C9-C10-C11-C12 -165°; C10-C11-C12-C13 178°; C11-C12-C13-C14 -83°,17.19

CC[C@H]1CCC[C@H](C(=O)NC2CCCC2)C1

conformer,shape,energy above the lowest (kJ/mol)
1,C1-C2-C3-C4 173°; C6-C7-C8-O9 -125°; C7-C8-N10-C11 -180°; C8-N10-C11-C12 -157°; C2 on C3 equatorial; C8 on C7 axial,0.00
2,C1-C2-C3-C4 -63°; C6-C7-C8-O9 2°; C7-C8-N10-C11 -178°; C8-N10-C11-C12 -162°; C2 on C3 equatorial; C8 on C7 axial,3.56
3,C1-C2-C3-C4 -62°; C6-C7-C8-O9 -131°; C7-C8-N10-C11 178°; C8-N10-C11-C12 57°; C2 on C3 equatorial; C8 on C7 axial,6.27
4,C1-C2-C3-C4 173°; C6-C7-C8-O9 -77°; C7-C8-N10-C11 0°; C8-N10-C11-C12 -75°; C2 on C3 equatorial; C8 on C7 axial,15.15
5,C1-C2-C3-C4 172°; C6-C7-C8-O9 120°; C7-C8-N10-C11 180°; C8-N10-C11-C12 56°; C2 on C3 equatorial; C8 on C7 axial,15.74

CC[C@H]1CCC[C@H](C(=O)Nc2ccc(NC(C)=O)[nH]2)CO1

conformer,shape,energy above the lowest (kJ/mol)
1,C1-C2-C3-C4 172°; C6-C7-C8-O9 -60°; C7-C8-N10-C11 180°; C8-N10-C11-C12 -178°; C13-C14-N15-C16 -178°; hydrogen bond N19-H···O9 2.11 Å; hydrogen bond N19-H···O18 2.11 Å,0.00
2,C1-C2-C3-C4 -66°; C6-C7-C8-O9 -74°; C7-C8-N10-C11 -177°; C8-N10-C11-C12 -179°; C13-C14-N15-C16 -179°; hydrogen bond N19-H···O9 2.11 Å; hydrogen bond N19-H···O18 2.10 Å,3.04
3,C1-C2-C3-C4 -60°; C6-C7-C8-O9 -50°; C7-C8-N10-C11 176°; C8-N10-C11-C12 -179°; C13-C14-N15-C16 178°; hydrogen bond N19-H···O9 2.11 Å; hydrogen bond N19-H···O18 2.11 Å,7.72
4,C1-C2-C3-C4 -59°; C6-C7-C8-O9 -62°; C7-C8-N10-C11 -179°; C8-N10-C11-C12 179°; C13-C14-N15-C16 179°; hydrogen bond N19-H···O9 2.10 Å; hydrogen bond N19-H···O18 2.10 Å,10.38